Calculated electron affinities of radicals (isolated molecules, 298.15 K, ±0.03 eV)

radical: anion | electron affinity (eV)
[C]#Cc1ccc2nc(C(C)C)[nH]c2c1: [C-]#Cc1ccc2nc(C(C)C)[nH]c2c1 | 3.030
C#Cc1ccc2c(c1)[N]C(C(C)C)=N2: C#Cc1ccc2nc(C(C)C)[n-]c2c1 | 3.267